**Geometry of COC(CP(C)C)(OC)SC, C7H17O2PS (computed, isolated molecules, Å, at the energy minimum)**

Rotational constants (GHz): 1.104, 0.546, 0.544

28
C7H17O2PS
C -1.761 1.130 2.017
O -1.227 0.408 0.911
C -0.016 0.868 0.419
C 0.446 -0.158 -0.604
P 0.914 -1.807 0.107
C 1.403 -2.580 -1.489
C -0.732 -2.595 0.296
O 0.849 1.028 1.504
C 2.215 1.270 1.199
S -0.194 2.558 -0.347
C -1.367 2.181 -1.663
H -1.840 2.191 1.779
H -2.748 0.713 2.190
H -1.140 1.000 2.900
H 1.319 0.228 -1.131
H -0.350 -0.292 -1.340
H 1.593 -3.641 -1.330
H 0.627 -2.472 -2.250
H 2.323 -2.126 -1.854
H -0.586 -3.661 0.473
H -1.248 -2.165 1.149
H -1.348 -2.463 -0.595
H 2.682 1.551 2.138
H 2.323 2.083 0.482
H 2.696 0.368 0.817
H -2.191 1.592 -1.268
H -1.749 3.134 -2.020
H -0.893 1.657 -2.490